**Computed conformers (isolated molecules, atoms numbered as in the SMILES, hydrogens last, ±0.4 kJ/mol)**

O[C@@H](/C=C\Cc1ccccc1)c1ccc(F)cc1:

conformer: shape | ΔE (kJ/mol)
- 1: H19-O1-C2-C3 47°; O1-C2-C3-C4 -122°; C3-C4-C5-C6 -72°; C4-C5-C6-C7 136°; O1-C2-C12-C13 -33° | 0.0
- 2: H19-O1-C2-C3 -175°; O1-C2-C3-C4 -147°; C3-C4-C5-C6 -109°; C4-C5-C6-C7 33°; O1-C2-C12-C13 -45° | 1.2
- 3: H19-O1-C2-C3 51°; O1-C2-C3-C4 -120°; C3-C4-C5-C6 -108°; C4-C5-C6-C7 97°; O1-C2-C12-C13 4° | 1.3
- 4: H19-O1-C2-C3 45°; O1-C2-C3-C4 -118°; C3-C4-C5-C6 121°; C4-C5-C6-C7 82°; O1-C2-C12-C13 -30° | 3.9
- 5: H19-O1-C2-C3 -58°; O1-C2-C3-C4 -121°; C3-C4-C5-C6 -103°; C4-C5-C6-C7 -86°; O1-C2-C12-C13 25° | 4.1

O[C@@H](/C=C\Cl)C(F)(F)F:

- 1: H10-O1-C2-C3 178°; O1-C2-C3-C4 -138°; O1-C2-C6-F7 176° | 0.0
- 2: H10-O1-C2-C3 62°; O1-C2-C3-C4 -122°; O1-C2-C6-F7 178° | 4.8
- 3: H10-O1-C2-C3 -50°; O1-C2-C3-C4 36°; O1-C2-C6-F7 58° | 7.2
- 4: H10-O1-C2-C3 177°; O1-C2-C3-C4 36°; O1-C2-C6-F7 -64° | 17.7